Bond dissociation enthalpies (computed, gas phase, 298.15 K, machine-learned potential, ±0.5 kcal/mol):

**CC(=O)CC(=O)N(C)CC(C)(C)C**

{"bond": "C-C", "radicals_formed": "[CH2]C(C)=O + CN([C]=O)CC(C)(C)C", "bond_dissociation_enthalpy_kcal_per_mol": 80.2}
{"bond": "C-C", "radicals_formed": "[CH2]N(C)C(=O)CC(C)=O + C[C](C)C", "bond_dissociation_enthalpy_kcal_per_mol": 80.3}
{"bond": "C-C", "radicals_formed": "C[C]=O + [CH2]C(=O)N(C)CC(C)(C)C", "bond_dissociation_enthalpy_kcal_per_mol": 80.8}
{"bond": "C-C", "radicals_formed": "[CH3] + CN(CC(C)(C)C)C(=O)C[C]=O", "bond_dissociation_enthalpy_kcal_per_mol": 86.1}
{"bond": "C-C", "radicals_formed": "C[C](C)CN(C)C(=O)CC(C)=O + [CH3]", "bond_dissociation_enthalpy_kcal_per_mol": 86.7}
{"bond": "C-N", "radicals_formed": "CC(=O)CC(=O)[N]CC(C)(C)C + [CH3]", "bond_dissociation_enthalpy_kcal_per_mol": 89.6}
{"bond": "C-N", "radicals_formed": "CC(=O)C[C]=O + C[N]CC(C)(C)C", "bond_dissociation_enthalpy_kcal_per_mol": 91.6}
{"bond": "C-N", "radicals_formed": "C[N]C(=O)CC(C)=O + [CH2]C(C)(C)C", "bond_dissociation_enthalpy_kcal_per_mol": 92.1}
{"bond": "C-H", "radicals_formed": "[CH2]N(CC(C)(C)C)C(=O)CC(C)=O + [H]", "bond_dissociation_enthalpy_kcal_per_mol": 92.9}
{"bond": "C-H", "radicals_formed": "CC(=O)[CH]C(=O)N(C)CC(C)(C)C + [H]", "bond_dissociation_enthalpy_kcal_per_mol": 93.9}
{"bond": "C-H", "radicals_formed": "[CH2]C(=O)CC(=O)N(C)CC(C)(C)C + [H]", "bond_dissociation_enthalpy_kcal_per_mol": 96.5}
{"bond": "C-H", "radicals_formed": "CC(=O)CC(=O)N(C)[CH]C(C)(C)C + [H]", "bond_dissociation_enthalpy_kcal_per_mol": 98.4}
{"bond": "C-H", "radicals_formed": "[CH2]C(C)(C)CN(C)C(=O)CC(C)=O + [H]", "bond_dissociation_enthalpy_kcal_per_mol": 102.6}

**FC(F)(F)OC1CCC(OC(F)(F)F)CC1**

{"bond": "C-H", "radicals_formed": "FC(F)(F)O[C]1CCC(OC(F)(F)F)CC1 + [H]", "bond_dissociation_enthalpy_kcal_per_mol": 99.0}
{"bond": "C-O", "radicals_formed": "[O]C(F)(F)F + FC(F)(F)OC1CC[CH]CC1", "bond_dissociation_enthalpy_kcal_per_mol": 100.2}
{"bond": "C-H", "radicals_formed": "FC(F)(F)OC1[CH]CC(OC(F)(F)F)CC1 + [H]", "bond_dissociation_enthalpy_kcal_per_mol": 100.7}
{"bond": "C-O", "radicals_formed": "F[C](F)F + [O]C1CCC(OC(F)(F)F)CC1", "bond_dissociation_enthalpy_kcal_per_mol": 105.9}
{"bond": "C-F", "radicals_formed": "[F] + F[C](F)OC1CCC(OC(F)(F)F)CC1", "bond_dissociation_enthalpy_kcal_per_mol": 127.9}

**C=Cn1cncn1**

{"bond": "C-N", "radicals_formed": "[CH]=C + C1=NC=N[N]1", "bond_dissociation_enthalpy_kcal_per_mol": 108.7}
{"bond": "C-H", "radicals_formed": "C=[C]n1cncn1 + [H]", "bond_dissociation_enthalpy_kcal_per_mol": 112.6}
{"bond": "C-H", "radicals_formed": "[CH]=Cn1cncn1 + [H]", "bond_dissociation_enthalpy_kcal_per_mol": 113.7}
{"bond": "C-H", "radicals_formed": "C=Cn1[c]ncn1 + [H]", "bond_dissociation_enthalpy_kcal_per_mol": 118.5}
{"bond": "C-H", "radicals_formed": "C=Cn1cn[c]n1 + [H]", "bond_dissociation_enthalpy_kcal_per_mol": 118.7}

**CC(=O)CCO[SiH3]**

{"bond": "C-C", "radicals_formed": "[CH2]C(C)=O + [CH2]O[SiH3]", "bond_dissociation_enthalpy_kcal_per_mol": 81.8}
{"bond": "C-C", "radicals_formed": "C[C]=O + [CH2]CO[SiH3]", "bond_dissociation_enthalpy_kcal_per_mol": 84.2}
{"bond": "C-C", "radicals_formed": "[CH3] + O=[C]CCO[SiH3]", "bond_dissociation_enthalpy_kcal_per_mol": 84.9}
{"bond": "Si-H", "radicals_formed": "CC(=O)CCO[SiH2] + [H]", "bond_dissociation_enthalpy_kcal_per_mol": 91.7}
{"bond": "C-H", "radicals_formed": "CC(=O)[CH]CO[SiH3] + [H]", "bond_dissociation_enthalpy_kcal_per_mol": 93.1}
{"bond": "C-H", "radicals_formed": "CC(=O)C[CH]O[SiH3] + [H]", "bond_dissociation_enthalpy_kcal_per_mol": 95.4}
{"bond": "C-O", "radicals_formed": "[CH2]CC(C)=O + [O][SiH3]", "bond_dissociation_enthalpy_kcal_per_mol": 96.1}
{"bond": "C-H", "radicals_formed": "[CH2]C(=O)CCO[SiH3] + [H]", "bond_dissociation_enthalpy_kcal_per_mol": 96.2}
{"bond": "O-Si", "radicals_formed": "CC(=O)CC[O] + [SiH3]", "bond_dissociation_enthalpy_kcal_per_mol": 112.3}